# Reaction enthalpies from bond strengths, calculated (isolated molecules, 298.15 K, bond dissociation enthalpies in kJ/mol, machine-learned potential, ±2 kJ/mol)

CC(C)(C)c1cnc(Br)cn1 + hydrogen sulfide, S → Sc1cnc(Br)cn1 + isobutane, CC(C)C; broken C-C in CC(C)(C)c1cnc(Br)cn1 410, S-H in hydrogen sulfide, S 380; formed C-S in Sc1cnc(Br)cn1 357, C-H in isobutane, CC(C)C 405; ΔH 790 - 762 = 28 kJ/mol

CSc1ccccc1C(=O)O + bromine, BrBr → hydrogen bromide, Br + CSc1cc(Br)ccc1C(=O)O; broken H-C in CSc1ccccc1C(=O)O 473, Br-Br in bromine, BrBr 192; formed H-Br in hydrogen bromide, Br 365, C-Br in CSc1cc(Br)ccc1C(=O)O 342; ΔH 665 - 707 = -42 kJ/mol